# Electron affinities of radicals, computed (gas phase, 298.15 K, ±0.02 eV)

radical: anion; electron affinity (eV)
[O-][N+]#C[CH]c1ccccc1: [O-][N+]#C[CH-]c1ccccc1; 1.852
N#Cc1ccc([N]C(N)=S)cc1: N#Cc1ccc([N-]C(N)=S)cc1; 3.349
N#Cc1ccc(NC([NH])=S)cc1: N#Cc1ccc(NC([NH-])=S)cc1; 3.525